Geometry, computed (gas phase, Å, at the energy minimum)

26
C11H9NO5
H -4.383 1.010 1.553
C -2.144 -1.983 -1.262
O -3.803 -0.834 -0.222
C 1.573 1.368 -1.387
N 3.476 2.698 -0.576
C -3.135 -0.479 0.722
H -2.795 0.851 2.360
H 1.426 2.110 -2.155
O 4.383 2.805 0.236
C -3.615 0.320 1.888
C 2.842 0.601 0.535
C -1.377 -1.596 -0.248
O -2.564 -2.457 -2.241
H 3.654 0.762 1.226
H 2.173 -1.232 1.411
C 2.008 -0.506 0.626
C 0.078 -1.916 -0.179
O 3.241 3.499 -1.468
C 0.963 -0.692 -0.275
H 0.313 -2.601 -0.996
H -4.058 -0.361 2.613
O -1.845 -0.819 0.812
C 0.753 0.256 -1.278
H -0.065 0.124 -1.973
C 2.606 1.520 -0.473
H 0.295 -2.446 0.750
SMILES: CC(=O)OC(=C=O)Cc1ccc([N+](=O)[O-])cc1

31
C10H16O4Si
C 0.458 -1.070 2.928
C 0.414 2.151 -2.395
H 2.544 -0.617 3.654
C 1.511 -0.337 3.560
C -0.665 -0.320 3.066
C -1.377 -0.274 -2.026
C 1.441 -0.249 -0.803
C -2.055 -0.486 2.589
H 0.427 -0.200 -4.697
H -2.752 -0.003 3.267
H -0.156 2.490 -3.260
H 2.061 -0.179 -4.044
H 1.420 -1.333 -0.687
O -1.924 0.273 -0.797
H -1.475 -1.359 -2.010
Si 0.416 0.291 -2.262
H 0.517 -2.015 2.418
C 0.943 0.801 4.030
H -2.293 -1.540 2.485
C -1.794 -0.499 0.273
H -0.032 2.595 -1.504
O -2.265 0.177 1.325
H 1.078 0.188 0.128
C 1.036 -0.490 -3.841
H 1.028 -1.579 -3.774
H 1.325 1.646 4.571
H -2.021 0.119 -2.812
H 2.478 0.064 -0.934
O -1.338 -1.615 0.302
O -0.382 0.833 3.740
H 1.429 2.539 -2.490
SMILES: C[Si](C)(C)COC(=O)OCc1ccco1

19
C5H9F3NP
H 1.722 0.227 1.409
P -0.265 1.157 0.268
F 0.746 0.321 -2.519
H -0.228 -2.422 -1.039
H 1.861 1.962 1.070
C 0.130 -0.866 -2.415
F 0.753 -1.701 -3.256
H -2.103 -0.692 1.227
C -0.658 -0.626 -0.008
H -0.649 0.563 2.636
H 2.092 0.807 -0.235
H -2.038 1.419 1.920
H 1.213 -1.444 -0.711
C 0.166 -1.409 -1.010
C -0.951 1.361 1.957
N -1.608 -1.272 0.551
H -0.591 2.315 2.343
F -1.117 -0.706 -2.861
C 1.524 1.005 0.672
SMILES: CP(C)C(=N)CC(F)(F)F

28
C6H15O5PS
H 0.981 0.521 1.979
H -2.587 2.320 2.759
C -2.552 2.213 1.680
O -1.035 2.937 -0.929
O 1.121 -1.355 -1.732
H 3.363 -1.759 -0.094
H 3.068 -3.260 -1.006
H 0.711 -1.838 1.703
C 1.250 0.146 0.992
H -2.625 -0.417 -2.230
O 0.283 -3.377 -0.560
H -2.727 3.173 1.200
H 1.196 0.892 -1.052
S 1.078 -2.184 -0.557
C -1.812 0.289 -2.109
C 2.740 -2.645 -0.171
H 2.747 -3.223 0.749
C 0.907 1.213 -0.050
H 1.462 2.126 0.169
H -0.902 -0.122 -2.540
C 0.557 -1.204 0.829
H -0.517 -1.098 0.675
O -1.236 1.735 1.360
H 2.333 0.005 1.001
O -1.638 0.464 -0.690
P -0.810 1.713 -0.163
H -2.061 1.242 -2.568
H -3.297 1.491 1.353
SMILES: COP(=O)(CCCS(C)(=O)=O)OC